# Conformers (computed, gas phase, atoms numbered as in the SMILES, hydrogens last, machine-learned potential, ±0.1 kcal/mol)

## OCCc1cc(Cn2cnnc2)c(Cl)c2[nH]cnc12

conformer: shape | ΔE (kcal/mol)
1: H20-O1-C2-C3 55°; O1-C2-C3-C4 -87°; C2-C3-C4-C5 -127°; C5-C6-C7-N8 -1°; C6-C7-N8-C9 85°; hydrogen bond O1-H···N18 1.92 Å | 0.00
2: H20-O1-C2-C3 58°; O1-C2-C3-C4 -87°; C2-C3-C4-C5 -129°; C5-C6-C7-N8 -105°; C6-C7-N8-C9 -128°; hydrogen bond O1-H···N18 1.92 Å | 0.16
3: H20-O1-C2-C3 -56°; O1-C2-C3-C4 87°; C2-C3-C4-C5 127°; C5-C6-C7-N8 -103°; C6-C7-N8-C9 58°; hydrogen bond O1-H···N18 1.92 Å | 0.19
4: H20-O1-C2-C3 -26°; O1-C2-C3-C4 -55°; C2-C3-C4-C5 -100°; C5-C6-C7-N8 107°; C6-C7-N8-C9 132°; hydrogen bond O1-H···N18 2.12 Å | 1.02

## OCCc1cc(F)c(Br)o1

1: H11-O1-C2-C3 60°; O1-C2-C3-C4 -64°; C2-C3-C4-C5 102° | 0.00
2: H11-O1-C2-C3 172°; O1-C2-C3-C4 -66°; C2-C3-C4-C5 113° | 0.93
3: H11-O1-C2-C3 -178°; O1-C2-C3-C4 180°; C2-C3-C4-C5 110° | 0.95
4: H11-O1-C2-C3 -65°; O1-C2-C3-C4 -62°; C2-C3-C4-C5 17° | 1.29
5: H11-O1-C2-C3 68°; O1-C2-C3-C4 177°; C2-C3-C4-C5 107° | 1.38

## OCCc1cc(F)nc2c[nH]cc12

1: H14-O1-C2-C3 -61°; O1-C2-C3-C4 66°; C2-C3-C4-C5 94° | 0.00
2: H14-O1-C2-C3 -59°; O1-C2-C3-C4 64°; C2-C3-C4-C5 -99° | 0.21
3: H14-O1-C2-C3 175°; O1-C2-C3-C4 176°; C2-C3-C4-C5 99° | 1.33
4: H14-O1-C2-C3 171°; O1-C2-C3-C4 -68°; C2-C3-C4-C5 101° | 1.78
5: H14-O1-C2-C3 67°; O1-C2-C3-C4 179°; C2-C3-C4-C5 -97° | 1.81